Computed conformers of CS[C@@H]1CC[C@@H](O)[C@@H]1[C@H](F)Oc1c[nH]c(S(C)(=O)=O)c1 (isolated molecules, atoms numbered as in the SMILES, hydrogens last, ±0.004 eV)

| conformer | shape | energy above the lowest (eV) |
| --- | --- | --- |
| 1 | C1-S2-C3-C4 -73°; C5-C6-O7-H30 172°; C6-C8-C9-F10 175°; C8-C9-O11-C12 -168°; C9-O11-C12-C13 -26° | 0.000 |
| 2 | C1-S2-C3-C4 -75°; C5-C6-O7-H30 171°; C6-C8-C9-F10 175°; C8-C9-O11-C12 -164°; C9-O11-C12-C13 150° | 0.020 |
| 3 | C1-S2-C3-C4 -169°; C5-C6-O7-H30 -60°; C6-C8-C9-F10 67°; C8-C9-O11-C12 -166°; C9-O11-C12-C13 -30° | 0.052 |
| 4 | C1-S2-C3-C4 -171°; C5-C6-O7-H30 -61°; C6-C8-C9-F10 66°; C8-C9-O11-C12 -162°; C9-O11-C12-C13 149° | 0.058 |
| 5 | C1-S2-C3-C4 -76°; C5-C6-O7-H30 -69°; C6-C8-C9-F10 177°; C8-C9-O11-C12 -167°; C9-O11-C12-C13 162° | 0.127 |